## Enthalpies of homolysis, calculated (isolated molecules, 298.15 K, some bonds left out, ±2 kJ/mol)

### O=CC(CC1CO1)=NO

bond: radicals formed | enthalpy of homolysis (kJ/mol)
C-C: [CH]=O + ON=[C]CC1CO1 | 381
C-C: O=C[C]=NO + [CH2]C1CO1 | 411
C-C: [CH2]C(C=O)=NO + [CH]1CO1 | 351
N-O: [N]=C(C=O)CC1CO1 + [OH] | 273
C-H: O=[C]C(CC1CO1)=NO + [H] | 390
C-H: O=CC([CH]C1CO1)=NO + [H] | 376
C-H: O=CC(C[C]1CO1)=NO + [H] | 432
C-H: O=CC(CC1[CH]O1)=NO + [H] | 437
O-H: [O]N=C(C=O)CC1CO1 + [H] | 349

### O=CCC(=NO)c1cccs1

C-C: [CH]=O + [CH2]C(=NO)c1cccs1 | 300
C-C: [CH2]C=O + ON=[C]c1cccs1 | 369
N-O: [N]=C(CC=O)c1cccs1 + [OH] | 267
C-C: O=CC[C]=NO + [c]1cccs1 | 491
C-H: O=[C]CC(=NO)c1cccs1 + [H] | 377
C-H: O=C[CH]C(=NO)c1cccs1 + [H] | 363
O-H: [O]N=C(CC=O)c1cccs1 + [H] | 356
C-H: O=CCC(=NO)c1[c]ccs1 + [H] | 484
C-H: O=CCC(=NO)c1c[c]cs1 + [H] | 485
C-H: O=CCC(=NO)c1cc[c]s1 + [H] | 492

### O=[N+]([O-])CC=NO

C-C: [CH2][N+](=O)[O-] + [CH]=NO | 396
N-O: [N]=CC[N+](=O)[O-] + [OH] | 266
C-H: O=[N+]([O-])[CH]C=NO + [H] | 356
C-H: O=[N+]([O-])C[C]=NO + [H] | 448
O-H: [O]N=CC[N+](=O)[O-] + [H] | 358
C-N: O=[N+][O-] + [CH2]C=NO | 184

### O=[N+]([O-])c1ccc(C(CC2CC2)=NO)cc1

C-C: O=[N+]([O-])c1cc[c]cc1 + ON=[C]CC1CC1 | 463
C-C: O=[N+]([O-])c1ccc([C]=NO)cc1 + [CH2]C1CC1 | 385
C-C: [CH2]C(=NO)c1ccc([N+](=O)[O-])cc1 + [CH]1CC1 | 360
N-O: [N]=C(CC1CC1)c1ccc([N+](=O)[O-])cc1 + [OH] | 263
C-H: O=[N+]([O-])c1[c]cc(C(CC2CC2)=NO)cc1 + [H] | 484
C-H: O=[N+]([O-])c1c[c]c(C(CC2CC2)=NO)cc1 + [H] | 469
C-H: O=[N+]([O-])c1ccc(C([CH]C2CC2)=NO)cc1 + [H] | 359
C-H: O=[N+]([O-])c1ccc(C(C[C]2CC2)=NO)cc1 + [H] | 443
C-H: O=[N+]([O-])c1ccc(C(CC2[CH]C2)=NO)cc1 + [H] | 456
O-H: [O]N=C(CC1CC1)c1ccc([N+](=O)[O-])cc1 + [H] | 349

### OCC(=NO)C(F)(F)F

C-O: [OH] + [CH2]C(=NO)C(F)(F)F | 333
C-C: [CH2]O + ON=[C]C(F)(F)F | 401
N-O: [N]=C(CO)C(F)(F)F + [OH] | 271
C-C: OC[C]=NO + F[C](F)F | 417
C-F: OCC(=NO)[C](F)F + [F] | 481
O-H: [O]CC(=NO)C(F)(F)F + [H] | 450
C-H: O[CH]C(=NO)C(F)(F)F + [H] | 326
O-H: [O]N=C(CO)C(F)(F)F + [H] | 355

### OCC(=NO)c1cccs1

C-O: [OH] + [CH2]C(=NO)c1cccs1 | 345
C-C: [CH2]O + ON=[C]c1cccs1 | 386
N-O: [N]=C(CO)c1cccs1 + [OH] | 269
C-C: OC[C]=NO + [c]1cccs1 | 493
O-H: [O]CC(=NO)c1cccs1 + [H] | 445
C-H: O[CH]C(=NO)c1cccs1 + [H] | 341
O-H: [O]N=C(CO)c1cccs1 + [H] | 352
C-H: OCC(=NO)c1[c]ccs1 + [H] | 482
C-H: OCC(=NO)c1c[c]cs1 + [H] | 485
C-H: OCC(=NO)c1cc[c]s1 + [H] | 491

### OCC(O)=NO

C-O: [OH] + [CH2]C(O)=NO | 348
C-C: [CH2]O + O[C]=NO | 433
C-O: OC[C]=NO + [OH] | 473
N-O: [N]=C(O)CO + [OH] | 283
O-H: [O]CC(O)=NO + [H] | 449
C-H: O[CH]C(O)=NO + [H] | 351
O-H: [O]C(CO)=NO + [H] | 366
O-H: [O]N=C(O)CO + [H] | 384

### ON=C(CB(O)O)C1CCC1

N-O: [OH] + [N]=C(CB(O)O)C1CCC1 | 264
C-C: ON=[C]C1CCC1 + [CH2]B(O)O | 404
C-B: [CH2]C(=NO)C1CCC1 + O[B]O | 401
B-O: O[B]CC(=NO)C1CCC1 + [OH] | 629
C-C: ON=[C]CB(O)O + [CH]1CCC1 | 409
O-H: [O]N=C(CB(O)O)C1CCC1 + [H] | 362
C-H: ON=C([CH]B(O)O)C1CCC1 + [H] | 360
O-H: [O]B(O)CC(=NO)C1CCC1 + [H] | 481
C-H: ON=C(CB(O)O)[C]1CCC1 + [H] | 364
C-H: ON=C(CB(O)O)C1[CH]CC1 + [H] | 421
C-H: ON=C(CB(O)O)C1C[CH]C1 + [H] | 420